Vibrations, calculated (isolated molecules, harmonic)

Nc1[nH]c(C(=O)Nc2ncns2)cc1C=O, C8H7N5O2S:

Vibrational wavenumbers, cm⁻¹: 36, 45, 64, 107, 123, 158, 192, 214, 254, 261, 296, 324, 359, 363, 396, 438, 497, 560, 568, 578, 605, 622, 635, 657, 708, 722, 753, 764, 775, 805, 835, 876, 895, 928, 1006, 1020, 1090, 1120, 1188, 1212, 1276, 1282, 1303, 1312, 1369, 1402, 1436, 1468, 1504, 1535, 1577, 1584, 1599, 1666, 1699, 1722, 2962, 3229, 3240, 3524, 3631, 3636, 3684
Zero-point energy: 4.383 eV
Entropy at 298.15 K (vibrations below 60 cm^-1 counted as 60): 495.1 J/(mol K)
Rotational constants (GHz): 1.815, 0.190, 0.172

Nc1[nH]c(CO)c(CO)c1C(=O)c1ccc(CO)cc1, C14H16N2O4:

Vibrational wavenumbers, cm⁻¹: 28, 30, 42, 56, 70, 90, 110, 127, 146, 177, 181, 209, 229, 240, 247, 282, 290, 314, 327, 335, 381, 408, 417, 448, 475, 500, 510, 526, 592, 620, 636, 638, 656, 661, 680, 710, 734, 752, 786, 817, 844, 868, 876, 938, 970, 976, 997, 1002, 1022, 1038, 1042, 1072, 1078, 1105, 1125, 1149, 1189, 1199, 1211, 1214, 1235, 1243, 1262, 1308, 1317, 1331, 1367, 1382, 1386, 1393, 1416, 1422, 1443, 1448, 1464, 1501, 1509, 1514, 1535, 1548, 1596, 1612, 1656, 1662, 1663, 1671, 3018, 3026, 3055, 3088, 3097, 3104, 3174, 3178, 3199, 3204, 3550, 3648, 3650, 3708, 3822, 3834
Zero-point energy: 7.912 eV
Entropy at 298.15 K (vibrations below 60 cm^-1 counted as 60): 598.2 J/(mol K)
Rotational constants (GHz): 0.759, 0.159, 0.141

Nc1[nH]cc(NC[C@@]23CCC[C@H]2CCCCN3)c1[N+](=O)[O-], C14H23N5O2:

Vibrational wavenumbers, cm⁻¹: 24, 26, 57, 77, 90, 110, 118, 136, 141, 169, 212, 225, 247, 253, 298, 304, 309, 335, 352, 360, 385, 401, 420, 440, 454, 475, 516, 538, 572, 605, 612, 640, 643, 649, 677, 693, 711, 731, 770, 783, 788, 796, 825, 830, 848, 868, 919, 930, 936, 952, 983, 1009, 1042, 1045, 1045, 1073, 1077, 1087, 1117, 1126, 1142, 1146, 1154, 1180, 1202, 1209, 1210, 1238, 1250, 1257, 1274, 1287, 1295, 1300, 1304, 1319, 1326, 1345, 1349, 1349, 1369, 1381, 1387, 1388, 1392, 1401, 1409, 1432, 1484, 1489, 1490, 1492, 1498, 1507, 1513, 1515, 1520, 1528, 1531, 1553, 1613, 1649, 1676, 2982, 3004, 3018, 3020, 3023, 3026, 3028, 3032, 3042, 3053, 3062, 3065, 3074, 3080, 3086, 3108, 3120, 3291, 3524, 3534, 3562, 3656, 3687
Zero-point energy: 10.370 eV
Entropy at 298.15 K (vibrations below 60 cm^-1 counted as 60): 593.2 J/(mol K)
Rotational constants (GHz): 0.554, 0.168, 0.165

Nc1[nH]ccc1S(=O)(=O)Nc1ncn[nH]1, C6H8N6O2S:

Vibrational wavenumbers, cm⁻¹: 28, 37, 61, 120, 162, 192, 242, 280, 295, 307, 341, 348, 383, 412, 468, 502, 554, 578, 598, 621, 659, 671, 698, 700, 717, 745, 779, 794, 858, 895, 903, 912, 976, 1050, 1061, 1082, 1112, 1139, 1167, 1211, 1213, 1256, 1294, 1303, 1341, 1344, 1402, 1422, 1473, 1531, 1556, 1560, 1609, 1622, 1674, 3265, 3276, 3289, 3532, 3572, 3637, 3652, 3676
Zero-point energy: 4.597 eV
Entropy at 298.15 K (vibrations below 60 cm^-1 counted as 60): 472.2 J/(mol K)
Rotational constants (GHz): 0.954, 0.431, 0.360